**Reaction thermochemistry (computed, gas phase, 298.15 K, ±0.8 kcal/mol)**

reaction	type	heat of reaction (kcal/mol)
O=Cc1ccc(-c2ccccc2)nc1 + O[N+](=O)[O-] (nitric acid) → O=Cc1ccc(-c2cccc([N+](=O)[O-])c2)nc1 + O (water)	nitration of the aromatic ring with nitric acid	-30.0
Brc1cnc(Cc2ccccc2)nc1 + C (methane) → Cc1ccccc1 (toluene) + Cc1ncc(Br)cn1	exchange of groups with methane	2.4
c1cc2c([nH]1)CCC2 + O[N+](=O)[O-] (nitric acid) → O=[N+]([O-])c1cc2c([nH]1)CCC2 + O (water)	nitration of the aromatic ring with nitric acid	-33.1